## Computed enthalpies of isomers of C13H18BrNO2S (isolated molecules, 298.15 K, ±1.2 kJ/mol)

| isomer | enthalpy above the lowest of these (kJ/mol) |
| --- | --- |
| C#COCC[C@H]1N[C@]2(SCBr)[C@H](C(=C)C)C[C@@H]2O1 | 0 |
| C#COCC[C@H]1N[C@]2(SCBr)[C@@H](C[C@H]2C(=C)C)O1 | 10 |
| C#COCC[C@H]1N[C@]2(SCBr)[C@@H](C[C@@H]2C(=C)C)O1 | 11 |